Computed interaction energies of CC=C=CC=O and F (hydrogen fluoride), O···H (isolated molecules, molecules kept rigid in the shapes that they have in contact, zero with the same shapes far apart, ±0.1 kcal/mol)

distance (Å): interaction energy (kcal/mol)
1.28: -1.0
1.48: -8.7
1.68: -10.3
1.88: -9.5
2.08: -8.1
2.38: -5.9
2.68: -4.3
3.18: -2.6
3.68: -1.7
4.68: -0.8
5.68: -0.4
7.68: -0.2